Binding of pairs of molecules (calculated, isolated molecules, best geometry found, against the relaxed molecules far apart, ±0.1 kcal/mol)

| pair | energy gained on contact (kcal/mol) | closest contact |
| --- | --- | --- |
| C=C([SiH3])/C=C/Cl with C#C (acetylene) | 2.6 | H···C 2.65 Å |
| CS (methanethiol) with C[N+](=O)[O-] (nitromethane) | 4.8 | H···O 2.52 Å |
| CP(C)CO[SiH3] with CC(=O)O (acetic acid) | 8.8 | O···H 1.78 Å |

17
C=C([SiH3])/C=C/Cl and C#C, energy gained on contact 2.6 kcal/mol
C 0.55 0.78 -2.86
C 0.31 0.39 -1.60
Si -0.17 1.68 -0.33
C 0.44 -1.02 -1.25
C 0.23 -1.48 -0.01
Cl 0.39 -3.15 0.39
H 0.46 1.82 -3.17
H 0.83 0.07 -3.63
H -0.21 2.99 -1.01
H 0.82 1.72 0.77
H -1.49 1.38 0.26
H 0.73 -1.71 -2.03
H -0.06 -0.88 0.83
C -0.55 -1.23 3.41
C -0.87 -0.06 3.42
H -0.27 -2.25 3.38
H -1.15 0.96 3.43

13
CS and C[N+](=O)[O-], energy gained on contact 4.8 kcal/mol
C -1.33 1.67 -0.88
S -1.25 0.00 -1.58
H -2.36 2.01 -0.82
H -0.79 2.32 -1.57
H -0.86 1.71 0.09
H -1.87 -0.62 -0.58
C 1.60 -1.43 0.43
N 0.74 -0.50 1.20
O -0.30 -0.95 1.66
O 1.10 0.66 1.29
H 1.22 -1.41 -0.58
H 1.49 -2.41 0.87
H 2.61 -1.05 0.48

25
CP(C)CO[SiH3] and CC(=O)O, energy gained on contact 8.8 kcal/mol
C -0.23 -1.40 -1.56
P -1.29 -2.02 -0.20
C -0.07 -3.09 0.67
C -1.26 -0.55 0.91
O 0.05 -0.05 1.22
Si 0.56 0.00 2.79
H 0.73 -1.03 -1.20
H -0.76 -0.60 -2.08
H -0.06 -2.22 -2.26
H 0.12 -3.97 0.06
H -0.49 -3.43 1.62
H 0.87 -2.58 0.85
H -1.80 -0.80 1.83
H -1.81 0.25 0.41
H 1.93 0.53 2.75
H 0.52 -1.35 3.38
H -0.32 0.89 3.58
C 0.56 3.36 -2.26
C 0.06 2.32 -1.31
O -1.09 1.95 -1.23
O 1.04 1.83 -0.54
H -0.27 3.77 -2.82
H 1.07 4.15 -1.71
H 1.28 2.91 -2.94
H 0.65 1.15 0.05